## Conformers, computed (isolated molecules, atoms numbered as in the SMILES, hydrogens last, ±0.1 kcal/mol)

### CC(C)(C)[C@@]1(NC(=O)c2c[nH]nn2)CC[C@@H]2CCC[C@H]21

| conformer | shape | energy above the lowest (kcal/mol) |
| --- | --- | --- |
| 1 | C1-C2-C5-N6 -59°; C2-C5-N6-C7 -92°; C5-N6-C7-O8 1°; N6-C7-C9-C10 180°; hydrogen bond N6-H···N13 2.26 Å | 0.00 |
| 2 | C1-C2-C5-N6 -63°; C2-C5-N6-C7 170°; C5-N6-C7-O8 -1°; N6-C7-C9-C10 179°; hydrogen bond N6-H···N13 2.26 Å | 0.25 |
| 3 | C1-C2-C5-N6 174°; C2-C5-N6-C7 87°; C5-N6-C7-O8 -1°; N6-C7-C9-C10 -179°; hydrogen bond N6-H···N13 2.23 Å | 1.95 |

### C#COc1[nH]c(OC(F)(F)F)c(C#C)c1CCOC(C)(C)CC=O

| conformer | shape | energy above the lowest (kcal/mol) |
| --- | --- | --- |
| 1 | C2-O3-C4-N5 -136°; N5-C6-O7-C8 -92°; C6-O7-C8-F9 62°; C12-C15-C16-C17 75°; C15-C16-C17-O18 -174° | 0.00 |
| 2 | C2-O3-C4-N5 145°; N5-C6-O7-C8 -92°; C6-O7-C8-F9 -60°; C12-C15-C16-C17 92°; C15-C16-C17-O18 64° | 0.71 |
| 3 | C2-O3-C4-N5 144°; N5-C6-O7-C8 -91°; C6-O7-C8-F9 -180°; C12-C15-C16-C17 107°; C15-C16-C17-O18 -58° | 1.20 |
| 4 | C2-O3-C4-N5 4°; N5-C6-O7-C8 -90°; C6-O7-C8-F9 62°; C12-C15-C16-C17 75°; C15-C16-C17-O18 179° | 1.95 |
| 5 | C2-O3-C4-N5 -5°; N5-C6-O7-C8 91°; C6-O7-C8-F9 59°; C12-C15-C16-C17 84°; C15-C16-C17-O18 56° | 2.34 |

### C1CO[C@@H]2CCCSO[C@H]2C1

| conformer | shape | energy above the lowest (kcal/mol) |
| --- | --- | --- |
| 1 | C5 on C4 equatorial; O9 on C10 equatorial | 0.00 |
| 2 | C5 on C4 equatorial; O9 on C10 equatorial | 1.50 |
| 3 | differs in other angles | 4.94 |
| 4 | differs in other angles | 5.00 |

### C1CSO[C@@H]2CCCO[C@@H]2C1

| conformer | shape | energy above the lowest (kcal/mol) |
| --- | --- | --- |
| 1 | O4 on C5 equatorial; C11 on C10 axial | 0.00 |
| 2 | O4 on C5 equatorial; C11 on C10 axial | 2.81 |
| 3 | differs in other angles | 2.82 |
| 4 | differs in other angles | 7.02 |
| 5 | differs in other angles | 7.80 |

### C=C(C)/C=C\N(C)Cc1ccc(N)cc1

| conformer | shape | energy above the lowest (kcal/mol) |
| --- | --- | --- |
| 1 | C1-C2-C4-C5 46°; C4-C5-N6-C7 10°; C5-N6-C8-C9 92°; N6-C8-C9-C10 -57°; C11-C12-N13-H30 27° | 0.00 |
| 2 | C1-C2-C4-C5 -29°; C4-C5-N6-C7 -180°; C5-N6-C8-C9 156°; N6-C8-C9-C10 149°; C11-C12-N13-H30 156° | 0.52 |
| 3 | C1-C2-C4-C5 -160°; C4-C5-N6-C7 70°; C5-N6-C8-C9 64°; N6-C8-C9-C10 52°; C11-C12-N13-H30 -28° | 0.99 |
| 4 | C1-C2-C4-C5 158°; C4-C5-N6-C7 -67°; C5-N6-C8-C9 -164°; N6-C8-C9-C10 -128°; C11-C12-N13-H30 -156° | 1.01 |

### C[C@@H]([C@@H]1CC[C@@H]2CNCC[C@@H]2C1)[C@@]1(CF)CCCN1C(=O)O

| conformer | shape | energy above the lowest (kcal/mol) |
| --- | --- | --- |
| 1 | C1-C2-C3-C4 66°; C1-C2-C13-C14 -178°; C2-C13-C14-F15 -175°; C18-N19-C20-O21 -176°; N19-C20-O22-H51 -179° | 0.00 |
| 2 | C1-C2-C3-C4 65°; C1-C2-C13-C14 177°; C2-C13-C14-F15 80°; C18-N19-C20-O21 -173°; N19-C20-O22-H51 -179° | 1.41 |
| 3 | C1-C2-C3-C4 -155°; C1-C2-C13-C14 178°; C2-C13-C14-F15 84°; C18-N19-C20-O21 -173°; N19-C20-O22-H51 -179° | 2.28 |
| 4 | C1-C2-C3-C4 -147°; C1-C2-C13-C14 180°; C2-C13-C14-F15 -179°; C18-N19-C20-O21 -177°; N19-C20-O22-H51 -179° | 3.10 |
| 5 | C1-C2-C3-C4 65°; C1-C2-C13-C14 52°; C2-C13-C14-F15 177°; C18-N19-C20-O21 8°; N19-C20-O22-H51 180° | 3.18 |